**Conformers, computed (gas phase, atoms numbered as in the SMILES, hydrogens last, from a machine-learned potential, ±0.004 eV)**

**C#Cc1ccc2c(Oc3nnn[nH]3)nc3c(NC)cccc3c2n1**

| conformer | shape | ΔE (eV) |
| --- | --- | --- |
| 1 | C6-C7-O8-C9 171°; C7-O8-C9-N10 170°; C15-C16-N17-C18 -168° | 0.000 |
| 2 | C6-C7-O8-C9 176°; C7-O8-C9-N10 174°; C15-C16-N17-C18 -73°; hydrogen bond N13-H···N14 2.08 Å | 0.124 |

**C[Si](C)(C)Cn1cnc(S(=O)(=O)C[C@@](O)(C(=O)O)n2cnnc2)n1**

| conformer | shape | ΔE (eV) |
| --- | --- | --- |
| 1 | C1-Si2-C5-N6 -170°; Si2-C5-N6-C7 155°; N8-C9-S10-O11 -177°; C9-S10-C13-C14 76°; S10-C13-C14-O15 58°; hydrogen bond O15-H···O11 1.82 Å | 0.000 |
| 2 | C1-Si2-C5-N6 -166°; Si2-C5-N6-C7 149°; N8-C9-S10-O11 -96°; C9-S10-C13-C14 -79°; S10-C13-C14-O15 -178° | 0.215 |
| 3 | C1-Si2-C5-N6 -166°; Si2-C5-N6-C7 150°; N8-C9-S10-O11 33°; C9-S10-C13-C14 -77°; S10-C13-C14-O15 -176° | 0.229 |
| 4 | C1-Si2-C5-N6 175°; Si2-C5-N6-C7 95°; N8-C9-S10-O11 84°; C9-S10-C13-C14 -81°; S10-C13-C14-O15 -180° | 0.235 |
| 5 | C1-Si2-C5-N6 162°; Si2-C5-N6-C7 -123°; N8-C9-S10-O11 72°; C9-S10-C13-C14 89°; S10-C13-C14-O15 -56°; hydrogen bond O15-H···N8 1.76 Å; hydrogen bond O18-H···O15 1.92 Å | 0.243 |

**C#CC(=C)CO/C=C/c1ccncc1**

| conformer | shape | ΔE (eV) |
| --- | --- | --- |
| 1 | C2-C3-C5-O6 -180°; C3-C5-O6-C7 178°; C5-O6-C7-C8 1°; C7-C8-C9-C10 -164° | 0.000 |
| 2 | C2-C3-C5-O6 177°; C3-C5-O6-C7 -82°; C5-O6-C7-C8 7°; C7-C8-C9-C10 21° | 0.005 |
| 3 | C2-C3-C5-O6 -176°; C3-C5-O6-C7 78°; C5-O6-C7-C8 -178°; C7-C8-C9-C10 166° | 0.037 |
| 4 | C2-C3-C5-O6 63°; C3-C5-O6-C7 -175°; C5-O6-C7-C8 -3°; C7-C8-C9-C10 164° | 0.041 |
| 5 | C2-C3-C5-O6 44°; C3-C5-O6-C7 74°; C5-O6-C7-C8 -1°; C7-C8-C9-C10 160° | 0.056 |

**C#CC(=C)CO/C=C\c1ccncc1**

| conformer | shape | ΔE (eV) |
| --- | --- | --- |
| 1 | C2-C3-C5-O6 -175°; C3-C5-O6-C7 80°; C5-O6-C7-C8 -167°; C7-C8-C9-C10 -4° | 0.000 |
| 2 | C2-C3-C5-O6 -176°; C3-C5-O6-C7 80°; C5-O6-C7-C8 -170°; C7-C8-C9-C10 179° | 0.000 |
| 3 | C2-C3-C5-O6 177°; C3-C5-O6-C7 169°; C5-O6-C7-C8 174°; C7-C8-C9-C10 174° | 0.044 |
| 4 | C2-C3-C5-O6 -56°; C3-C5-O6-C7 -71°; C5-O6-C7-C8 163°; C7-C8-C9-C10 178° | 0.046 |
| 5 | C2-C3-C5-O6 -177°; C3-C5-O6-C7 -176°; C5-O6-C7-C8 -178°; C7-C8-C9-C10 -175° | 0.047 |